Computed positions (Å) and forces (eV/Å, ±0.009), one bond to hydrogen stretched or pressed. Atoms in the order of the SMILES, hydrogens last

molecule,bond,relaxed length (Å),length (Å),"force on H, away from its neighbour (eV/Å)",energy above the relaxed shape (eV)
FC[C@H]1CCC=C1Oc1ccccc1,C11–H24,1.080,1.405,-4.771,1.044
C=CC(=N)CC1CC1,C6–H15,1.082,1.407,-4.591,1.012
O=C[C@H](/C=C/c1ccncc1)C1CC1,C13–H25,1.080,0.993,3.887,0.154
O=N[C@H](CB(O)O)c1ccc(F)cc1,C14–H23,1.082,1.406,-4.744,1.038

**FC[C@H]1CCC=C1Oc1ccccc1**

27
positions, forces
F -2.439 -1.465 1.480 0.001 -0.007 -0.007
C -1.896 -0.556 2.381 -0.009 0.011 0.012
C -0.392 -0.516 2.239 0.024 -0.009 0.010
C 0.303 -1.873 2.443 -0.003 0.010 0.026
C 1.468 -1.908 1.433 -0.021 -0.026 -0.017
C 1.071 -0.886 0.402 0.010 -0.012 -0.009
C 0.065 -0.139 0.860 -0.021 0.007 0.022
O -0.570 0.925 0.291 0.002 0.004 -0.057
C -0.239 1.181 -1.029 0.051 0.049 -0.001
C -0.793 0.400 -2.035 -0.175 -0.241 -0.233
C -0.489 0.692 -3.359 -1.620 -2.284 -2.966
C 0.358 1.752 -3.668 -0.095 -0.118 -0.357
C 0.901 2.527 -2.648 -0.061 -0.082 0.098
C 0.606 2.240 -1.318 0.026 0.047 0.015
H -2.184 -0.878 3.382 0.005 -0.001 0.003
H -2.335 0.417 2.167 -0.001 -0.002 -0.009
H -0.032 0.232 2.956 -0.009 -0.005 -0.012
H -0.408 -2.660 2.196 0.000 -0.003 -0.006
H 0.629 -2.022 3.470 -0.003 0.002 -0.007
H 1.601 -2.904 1.008 0.005 0.020 0.006
H 2.415 -1.634 1.905 0.012 0.006 0.001
H 1.564 -0.755 -0.549 0.001 -0.002 -0.001
H -1.446 -0.418 -1.768 -0.003 0.000 0.018
H -1.044 -0.089 -4.387 1.886 2.650 3.491
H 0.589 1.977 -4.699 0.007 0.006 0.025
H 1.554 3.353 -2.885 0.003 0.001 -0.026
H 1.017 2.827 -0.509 -0.012 -0.017 -0.016

**C=CC(=N)CC1CC1**

19
positions, forces
C 1.782 -2.417 0.884 -0.013 -0.019 -0.026
C 1.120 -2.276 -0.268 0.001 0.021 0.015
C 0.396 -1.065 -0.686 -0.018 -0.028 -0.039
N -0.180 -1.104 -1.828 -0.004 -0.022 0.031
C 0.375 0.119 0.257 0.235 0.101 -0.299
C -0.293 1.345 -0.298 1.656 1.681 -3.039
C -0.954 2.304 0.649 0.138 0.113 -0.131
C -1.794 1.448 -0.257 0.073 0.044 -0.205
H 2.285 -3.342 1.122 0.004 0.001 0.009
H 1.839 -1.623 1.615 0.002 0.008 0.017
H 1.077 -3.087 -0.984 0.005 0.000 -0.003
H -0.659 -0.222 -2.006 0.017 0.028 -0.006
H -0.131 -0.187 1.176 -0.071 0.053 0.014
H 1.403 0.353 0.545 -0.022 -0.001 0.005
H 0.338 1.922 -1.415 -2.033 -1.927 3.638
H -0.891 3.358 0.431 -0.025 -0.011 0.011
H -0.936 2.055 1.700 0.043 -0.007 -0.002
H -2.331 0.622 0.187 0.023 -0.037 -0.024
H -2.299 1.927 -1.082 -0.012 0.001 0.034

**O=C[C@H](/C=C/c1ccncc1)C1CC1**

27
positions, forces
O -1.639 -2.514 1.865 0.000 -0.006 0.003
C -1.538 -1.410 2.339 0.001 0.024 0.000
C -1.137 -0.166 1.566 0.005 -0.018 0.033
C -0.783 -0.501 0.150 0.003 0.008 -0.021
C 0.271 -0.008 -0.508 -0.005 0.005 0.030
C 0.625 -0.342 -1.892 -0.013 -0.042 -0.030
C 0.117 -1.455 -2.567 0.021 0.030 0.007
C 0.503 -1.686 -3.878 0.008 -0.008 -0.016
N 1.351 -0.908 -4.561 -0.006 0.008 0.008
C 1.841 0.148 -3.910 -0.012 -0.024 0.004
C 1.518 0.464 -2.596 0.016 0.039 0.012
C -0.078 0.583 2.337 0.052 -0.024 -0.037
C -0.490 1.436 3.504 3.661 -0.214 -0.718
C -0.009 2.078 2.234 0.037 0.013 -0.031
H -1.740 -1.233 3.411 0.001 -0.001 -0.003
H -2.043 0.460 1.569 -0.009 0.001 -0.005
H -1.449 -1.200 -0.340 0.003 -0.001 0.001
H 0.919 0.707 -0.015 0.002 0.004 0.000
H -0.552 -2.147 -2.078 -0.015 -0.010 0.006
H 0.121 -2.548 -4.410 -0.002 0.003 0.000
H 2.530 0.770 -4.465 0.009 0.012 -0.004
H 1.955 1.337 -2.127 -0.009 -0.017 -0.008
H 0.867 0.063 2.430 -0.007 0.003 -0.010
H 0.161 1.466 4.364 0.056 -0.006 -0.028
H -1.459 1.495 3.713 -3.798 0.234 0.793
H -0.742 2.561 1.604 0.002 -0.007 0.015
H 0.964 2.544 2.240 0.000 -0.003 -0.003

**O=N[C@H](CB(O)O)c1ccc(F)cc1**

23
positions, forces
O 2.599 -1.254 -1.071 0.014 -0.013 0.000
N 2.117 -0.171 -1.307 -0.009 -0.012 -0.012
C 1.468 0.505 -0.138 0.027 -0.037 0.017
C 1.700 -0.150 1.224 0.016 -0.018 -0.029
B 0.895 -1.478 1.544 0.009 0.016 0.008
O 1.142 -2.674 0.940 0.009 -0.019 -0.014
O -0.076 -1.423 2.494 -0.017 0.007 0.003
C 0.018 0.690 -0.513 0.288 0.266 0.116
C -0.757 -0.400 -0.915 -0.058 0.069 -0.005
C -2.100 -0.240 -1.227 -0.030 -0.038 -0.011
C -2.655 1.022 -1.130 0.016 -0.054 -0.016
F -3.953 1.183 -1.428 0.036 0.023 0.013
C -1.918 2.126 -0.742 0.107 0.314 0.096
C -0.574 1.948 -0.439 2.227 3.196 1.126
H 1.941 1.490 -0.168 -0.027 0.009 0.000
H 2.772 -0.336 1.335 -0.013 -0.001 -0.005
H 1.428 0.594 1.973 -0.011 0.021 0.015
H 1.849 -2.592 0.294 -0.005 0.001 0.002
H -0.495 -2.277 2.620 0.001 -0.008 0.007
H -0.316 -1.385 -0.985 0.017 0.010 0.008
H -2.713 -1.073 -1.542 0.013 0.014 0.006
H -2.392 3.094 -0.684 -0.011 -0.004 -0.004
H 0.198 3.056 -0.046 -2.600 -3.742 -1.321